Reaction thermochemistry, calculated (isolated molecules, 298.15 K, ±3 kJ/mol):

reaction: ΔH (kJ/mol) | Gibbs energy of reaction (kJ/mol)
N#CC(O)(Cc1ccccc1)C1CC1 + O = NC(=O)C(O)(Cc1ccccc1)C1CC1: -95 | -46
N#CC(O)(Cc1ccccc1)C1CC1 + C = CCc1ccccc1 + N#CC(O)C1CC1: 35 | 22
N#CC(O)(Cc1ccccc1)C1CC1 = N#CC(Cc1ccccc1)=C1CC1 + O: 74 | 24
N#CC(O)(Cc1ccccc1)C1CC1 + O[N+](=O)[O-] = N#CC(O)(Cc1ccccc1[N+](=O)[O-])C1CC1 + O: -115 | -108
N#CC(O)(Cc1ccco1)OC(F)(F)F = N#CC(=Cc1ccco1)OC(F)(F)F + O: 45 | -5
N#CC(O)(Cc1ccco1)OC(F)(F)F + C = CC(O)(C#N)OC(F)(F)F + Cc1ccco1: 8 | -4
N#CC(O)(Cc1ccco1)OC(F)(F)F + ClCl = N#CC(O)(OC(F)(F)F)C(Cl)c1ccco1 + Cl: -99 | -96
N#CC(O)(Cc1ccco1)OC(F)(F)F + O = NC(=O)C(O)(Cc1ccco1)OC(F)(F)F: -111 | -64
N#CC(O)(Cc1cccs1)[N+](=O)[O-] = N#CC(=Cc1cccs1)[N+](=O)[O-] + O: 27 | -20
N#CC(O)(Cc1cccs1)[N+](=O)[O-] + ClCl = N#CC(O)(C(Cl)c1cccs1)[N+](=O)[O-] + Cl: -101 | -99
N#CC(O)(Cc1cccs1)[N+](=O)[O-] + 3 [H][H] = N#CC(N)(O)Cc1cccs1 + 2 O: -475 | -461
N#CC(O)(Cc1cccs1)[N+](=O)[O-] + C = CC(O)(C#N)[N+](=O)[O-] + Cc1cccs1: 10 | -3